Relaxed molecules, calculated positions (nm). Atoms in the order of the SMILES, hydrogens last

| atom | x (nm) | y (nm) | z (nm) |
| --- | --- | --- | --- |
| N1 | -0.0729 | -0.2676 | -0.1853 |
| C2 | -0.0495 | -0.1241 | -0.1718 |
| C3 | -0.0353 | -0.0865 | -0.0243 |
| C4 | 0.0852 | -0.1567 | 0.0375 |
| C5 | 0.0842 | -0.1506 | 0.1874 |
| O6 | -0.0132 | -0.1360 | 0.2566 |
| O7 | 0.2077 | -0.1666 | 0.2392 |
| C8 | -0.0281 | 0.0632 | -0.0060 |
| C9 | 0.0689 | 0.1392 | -0.0716 |
| C10 | 0.0759 | 0.2770 | -0.0552 |
| C11 | -0.0158 | 0.3381 | 0.0283 |
| F12 | -0.0099 | 0.4714 | 0.0447 |
| C13 | -0.1129 | 0.2667 | 0.0957 |
| C14 | -0.1181 | 0.1288 | 0.0778 |
| H15 | -0.0670 | -0.2957 | -0.2822 |
| H16 | -0.1663 | -0.2908 | -0.1539 |
| H17 | 0.0430 | -0.1004 | -0.2247 |
| H18 | -0.1285 | -0.0623 | -0.2158 |
| H19 | -0.1243 | -0.1220 | 0.0281 |
| H20 | 0.0838 | -0.2621 | 0.0091 |
| H21 | 0.1790 | -0.1148 | 0.0009 |
| H22 | 0.1972 | -0.1648 | 0.3351 |
| H23 | 0.1409 | 0.0909 | -0.1365 |
| H24 | 0.1506 | 0.3366 | -0.1056 |
| H25 | -0.1823 | 0.3181 | 0.1606 |
| H26 | -0.1923 | 0.0710 | 0.1312 |

Bonds of each atom but hydrogen, with their lengths:
N1: C2 0.1460, H15 0.1011, H16 0.1012
C2: N1 0.1460, C3 0.1529, H17 0.1092, H18 0.1095
C3: C2 0.1529, C4 0.1525, C8 0.1510, H19 0.1092
C4: C3 0.1525, C5 0.1500, H20 0.1092, H21 0.1091
C5: C4 0.1500, O6 0.1204, O7 0.1349
O6: C5 0.1204
O7: C5 0.1349, H22 0.0965
C8: C3 0.1510, C9 0.1396, C14 0.1394
C9: C8 0.1396, C10 0.1389, H23 0.1083
C10: C9 0.1389, C11 0.1383, H24 0.1080
C11: C10 0.1383, F12 0.1344, C13 0.1381
F12: C11 0.1344
C13: C11 0.1381, C14 0.1392, H25 0.1080
C14: C8 0.1394, C13 0.1392, H26 0.1082

Double bond: C5=O6
Aromatic bonds: C8:C9, C8:C14, C9:C10, C10:C11, C11:C13, C13:C14

SMILES: NC[C@@H](CC(=O)O)c1ccc(F)cc1


| atom | x (nm) | y (nm) | z (nm) |
| --- | --- | --- | --- |
| C1 | -0.0559 | -0.0804 | -0.3975 |
| O2 | -0.0549 | -0.0805 | -0.2567 |
| C3 | -0.1269 | -0.1896 | -0.2050 |
| C4 | -0.1248 | -0.1880 | -0.0559 |
| C5 | -0.0626 | -0.0952 | 0.0179 |
| C6 | -0.0621 | -0.0957 | 0.1629 |
| C7 | -0.0007 | -0.0054 | 0.2411 |
| N8 | 0.0726 | 0.1030 | 0.1941 |
| C9 | 0.1325 | 0.1933 | 0.2785 |
| C10 | 0.2032 | 0.3073 | 0.2097 |
| O11 | 0.1268 | 0.1832 | 0.3993 |
| H12 | 0.0011 | 0.0060 | -0.4302 |
| H13 | -0.0096 | -0.1711 | -0.4373 |
| H14 | -0.1579 | -0.0731 | -0.4363 |
| H15 | -0.0838 | -0.2838 | -0.2417 |
| H16 | -0.2308 | -0.1865 | -0.2407 |
| H17 | -0.1783 | -0.2689 | -0.0073 |
| H18 | -0.0107 | -0.0166 | -0.0354 |
| H19 | -0.1158 | -0.1753 | 0.2128 |
| H20 | -0.0039 | -0.0107 | 0.3487 |
| H21 | 0.0817 | 0.1171 | 0.0952 |
| H22 | 0.2947 | 0.3291 | 0.2640 |
| H23 | 0.1394 | 0.3955 | 0.2143 |
| H24 | 0.2265 | 0.2862 | 0.1055 |

Bonds of each atom but hydrogen, with their lengths:
C1: O2 0.1408, H12 0.1086, H13 0.1093, H14 0.1094
O2: C1 0.1408, C3 0.1406
C3: O2 0.1406, C4 0.1491, H15 0.1099, H16 0.1099
C4: C3 0.1491, C5 0.1339, H17 0.1085
C5: C4 0.1339, C6 0.1450, H18 0.1082
C6: C5 0.1450, C7 0.1343, H19 0.1082
C7: C6 0.1343, N8 0.1390, H20 0.1078
N8: C7 0.1390, C9 0.1374, H21 0.1003
C9: N8 0.1374, C10 0.1508, O11 0.1214
C10: C9 0.1508, H22 0.1086, H23 0.1090, H24 0.1088
O11: C9 0.1214

Double bonds: C4=C5, C6=C7, C9=O11

SMILES: COC/C=C/C=C\NC(C)=O